Proton affinities of CN(C)c1nccc(Cc2ccccc2)n1, calculated (gas phase, 298.15 K, ±0.6 kcal/mol):

| ion formed | atom | proton affinity (kcal/mol) |
| --- | --- | --- |
| CN(C)c1nccc(Cc2ccccc2)[nH+]1 | N | 234.7 |
| CN(C)c1nc(Cc2ccccc2)cc[nH+]1 | N | 231.5 |
| C[NH+](C)c1nccc(Cc2ccccc2)n1 | N | 222.7 |